## Vibrations, computed (gas phase, harmonic)

### COc1ccc(C=C=CC2CC2)cc1, C13H14O

Harmonic vibrations (cm^-1): 29, 35, 62, 84, 120, 126, 204, 209, 265, 303, 322, 347, 384, 420, 441, 484, 525, 539, 612, 650, 722, 761, 774, 776, 824, 831, 848, 851, 868, 901, 923, 948, 957, 983, 1029, 1052, 1075, 1082, 1098, 1128, 1132, 1183, 1193, 1196, 1204, 1213, 1218, 1227, 1274, 1289, 1323, 1338, 1381, 1449, 1473, 1478, 1485, 1506, 1517, 1518, 1554, 1628, 1661, 2010, 3021, 3088, 3114, 3135, 3145, 3150, 3157, 3174, 3180, 3184, 3204, 3220, 3232, 3246
Zero-point energy: 611.9 kJ/mol
Entropy at 298.15 K (vibrations below 60 cm^-1 counted as 60): 483.6 J/(mol K)
Rotational constants (GHz): 2.342, 0.231, 0.215

### CS(=O)(=O)[C@H]1CCC[C@H]1SC[C@H]1C[C@H]2OC[C@@H]3CCCN[C@@H]3[C@H]12, C17H29NO3S2

Harmonic vibrations (cm^-1): 25, 32, 45, 60, 76, 94, 109, 111, 136, 163, 173, 191, 198, 205, 223, 244, 270, 274, 296, 310, 333, 342, 352, 354, 382, 420, 433, 455, 459, 472, 502, 506, 548, 578, 606, 633, 637, 711, 730, 747, 754, 774, 788, 812, 821, 840, 856, 864, 887, 901, 905, 918, 936, 950, 956, 970, 976, 978, 982, 990, 1023, 1031, 1034, 1051, 1062, 1066, 1090, 1102, 1106, 1128, 1130, 1144, 1151, 1161, 1177, 1179, 1193, 1202, 1207, 1213, 1231, 1238, 1239, 1258, 1265, 1267, 1278, 1282, 1285, 1302, 1306, 1314, 1317, 1326, 1336, 1338, 1342, 1360, 1362, 1367, 1369, 1374, 1376, 1382, 1390, 1398, 1410, 1420, 1447, 1455, 1466, 1473, 1486, 1488, 1489, 1495, 1500, 1502, 1504, 1508, 1516, 2952, 2986, 3009, 3014, 3016, 3020, 3023, 3031, 3033, 3053, 3054, 3057, 3064, 3065, 3069, 3070, 3071, 3078, 3079, 3081, 3090, 3105, 3114, 3126, 3136, 3138, 3161, 3180, 3510
Zero-point energy: 1193.8 kJ/mol
Entropy at 298.15 K (vibrations below 60 cm^-1 counted as 60): 643.0 J/(mol K)
Rotational constants (GHz): 0.354, 0.154, 0.133

### CS(=O)(=O)[C@H]1CCC[C@@H]1SC[C@H]1C[C@H]2OC[C@@H]3CCCN[C@H]3[C@H]12, C17H29NO3S2

Harmonic vibrations (cm^-1): 13, 16, 32, 38, 55, 71, 99, 111, 120, 150, 164, 169, 181, 190, 226, 252, 265, 283, 284, 298, 327, 349, 358, 380, 390, 409, 428, 454, 466, 485, 494, 527, 535, 542, 566, 592, 613, 662, 725, 766, 773, 785, 814, 823, 855, 871, 877, 883, 894, 904, 908, 936, 942, 943, 957, 971, 974, 983, 989, 1010, 1029, 1042, 1048, 1074, 1085, 1089, 1099, 1106, 1120, 1138, 1138, 1145, 1150, 1153, 1178, 1182, 1185, 1194, 1206, 1217, 1222, 1225, 1239, 1247, 1257, 1259, 1271, 1275, 1288, 1291, 1298, 1316, 1318, 1323, 1330, 1338, 1352, 1354, 1358, 1362, 1374, 1374, 1376, 1381, 1386, 1398, 1413, 1434, 1448, 1455, 1461, 1480, 1480, 1487, 1487, 1494, 1497, 1499, 1507, 1510, 1510, 2894, 2935, 2957, 2976, 3012, 3027, 3028, 3034, 3041, 3046, 3050, 3055, 3056, 3060, 3062, 3068, 3070, 3072, 3086, 3086, 3092, 3106, 3112, 3118, 3139, 3142, 3168, 3174, 3515
Zero-point energy: 1192.1 kJ/mol
Entropy at 298.15 K (vibrations below 60 cm^-1 counted as 60): 656.1 J/(mol K)
Rotational constants (GHz): 0.479, 0.081, 0.075

### NC[C@H]1CN(C(=O)CCO)CCC[C@](O)(S)C1, C11H22N2O3S

Harmonic vibrations (cm^-1): 21, 51, 73, 102, 107, 127, 175, 183, 186, 203, 225, 243, 257, 285, 297, 306, 312, 321, 349, 371, 380, 409, 425, 440, 479, 486, 511, 558, 565, 583, 604, 627, 690, 757, 807, 821, 851, 876, 878, 905, 910, 930, 940, 951, 970, 1005, 1041, 1064, 1073, 1075, 1086, 1107, 1118, 1122, 1163, 1168, 1204, 1208, 1224, 1234, 1246, 1256, 1271, 1297, 1302, 1336, 1358, 1366, 1369, 1381, 1390, 1396, 1403, 1405, 1407, 1423, 1428, 1437, 1457, 1480, 1483, 1497, 1500, 1501, 1506, 1510, 1523, 1656, 1688, 2700, 3005, 3017, 3035, 3036, 3038, 3039, 3047, 3049, 3067, 3078, 3080, 3088, 3091, 3094, 3107, 3130, 3149, 3510, 3597, 3782, 3804
Zero-point energy: 892.7 kJ/mol
Entropy at 298.15 K (vibrations below 60 cm^-1 counted as 60): 560.7 J/(mol K)
Rotational constants (GHz): 0.650, 0.267, 0.225

### NCc1cccc2ncncc12, C9H9N3

Harmonic vibrations (cm^-1): 96, 103, 171, 188, 241, 276, 342, 415, 452, 469, 495, 537, 568, 604, 685, 729, 773, 827, 838, 858, 893, 930, 945, 986, 1002, 1008, 1035, 1062, 1092, 1146, 1174, 1175, 1229, 1270, 1283, 1306, 1346, 1409, 1416, 1424, 1449, 1493, 1517, 1525, 1614, 1633, 1657, 1663, 3005, 3061, 3175, 3188, 3192, 3195, 3214, 3501, 3590
Zero-point energy: 445.4 kJ/mol
Entropy at 298.15 K (vibrations below 60 cm^-1 counted as 60): 397.2 J/(mol K)
Rotational constants (GHz): 1.395, 0.977, 0.598